Bonds broken and formed, computed (isolated molecules, 298.15 K, bond dissociation enthalpies in kcal/mol, from a machine-learned potential, ±0.5 kcal/mol)

COC(C)(C)CSC + O → COC(C)(O)CSC + C: ΔH -3.2 kcal/mol
  broken: C-C in COC(C)(C)CSC 83.3, O-H in O 118.6
  formed: C-O in COC(C)(O)CSC 100.4, C-H in C 104.7